A relaxed molecule: computed positions (Å); atoms in the order of the SMILES, hydrogens last

17
C4H9FO2S
C 2.548 0.774 -0.433
S 0.797 0.911 -0.768
O 0.514 -0.082 -1.848
C 0.247 0.089 0.773
F 0.780 0.823 1.819
C -1.254 0.023 0.925
C -1.976 -0.913 -0.043
O -2.179 -0.363 -1.321
H 2.795 -0.280 -0.316
H 2.789 1.343 0.462
H 3.061 1.186 -1.298
H 0.710 -0.902 0.767
H -1.426 -0.325 1.946
H -1.676 1.025 0.841
H -2.966 -1.113 0.363
H -1.446 -1.871 -0.100
H -1.320 -0.329 -1.767

Bonds of each atom but hydrogen, with their lengths:
C1: S2 1.788, H9 1.089, H10 1.088, H11 1.087
S2: C1 1.788, O3 1.494, C4 1.831
O3: S2 1.494
C4: S2 1.831, F5 1.385, C6 1.510, H12 1.094
F5: C4 1.385
C6: C4 1.510, C7 1.528, H13 1.092, H14 1.090
C7: C6 1.528, O8 1.406, H15 1.089, H16 1.096
O8: C7 1.406, H17 0.968

Double bond: S2=O3

SMILES: C[S@@](=O)[C@@H](F)CCO